Conformers (calculated, isolated molecules, atoms numbered as in the SMILES, hydrogens last, from a machine-learned potential, ±0.4 kJ/mol)

CC(=O)c1cc(NN)c(NO)c(CSc2ccncc2)n1:

| conformer | shape | energy above the lowest (kJ/mol) |
| --- | --- | --- |
| 1 | C1-C2-C4-C5 -177°; C5-C6-N7-N8 -18°; C6-N7-N8-H27 -41°; C6-C9-N10-O11 -122°; C9-N10-O11-H30 123° | 0.0 |
| 2 | C1-C2-C4-C5 177°; C5-C6-N7-N8 10°; C6-N7-N8-H27 -143°; C6-C9-N10-O11 53°; C9-N10-O11-H30 109°; hydrogen bond N7-H···O11 1.99 Å | 4.3 |
| 3 | C1-C2-C4-C5 -178°; C5-C6-N7-N8 9°; C6-N7-N8-H27 -80°; C6-C9-N10-O11 -153°; C9-N10-O11-H30 -110° | 7.2 |
| 4 | C1-C2-C4-C5 -174°; C5-C6-N7-N8 -135°; C6-N7-N8-H27 -161°; C6-C9-N10-O11 -152°; C9-N10-O11-H30 -107° | 13.5 |
| 5 | C1-C2-C4-C5 -180°; C5-C6-N7-N8 -10°; C6-N7-N8-H27 -99°; C6-C9-N10-O11 -55°; C9-N10-O11-H30 -117°; hydrogen bond N7-H···O11 2.04 Å | 14.0 |

CC(=O)c1cc(NN)ccn1:

| conformer | shape | energy above the lowest (kJ/mol) |
| --- | --- | --- |
| 1 | C1-C2-C4-C5 178°; C5-C6-N7-N8 19°; C6-N7-N8-H17 -80° | 0.0 |
| 2 | C1-C2-C4-C5 178°; C5-C6-N7-N8 162°; C6-N7-N8-H17 -39° | 1.4 |
| 3 | C1-C2-C4-C5 -179°; C5-C6-N7-N8 163°; C6-N7-N8-H17 143° | 2.9 |
| 4 | C1-C2-C4-C5 179°; C5-C6-N7-N8 -18°; C6-N7-N8-H17 143° | 6.0 |